Bond dissociation enthalpy by substituent (computed, gas phase, 298.15 K, ±0.5 kcal/mol):

substituent: molecule, product, bond dissociation enthalpy (kcal/mol)
- allyl: C=CCCC(=N)OCN(C)C, C=CCCC(=[N])OCN(C)C + [H], 97.6
- dimethylphosphino: CN(C)COC(=N)CP(C)C, CN(C)COC(=[N])CP(C)C + [H], 97.7
- H: CC(=N)OCN(C)C, CC(=[N])OCN(C)C + [H], 97.8
- benzyl: CN(C)COC(=N)CCc1ccccc1, CN(C)COC(=[N])CCc1ccccc1 + [H], 97.9
- difluoromethyl: CN(C)COC(=N)CC(F)F, CN(C)COC(=[N])CC(F)F + [H], 98.6
- nitro: CN(C)COC(=N)C[N+](=O)[O-], CN(C)COC(=[N])C[N+](=O)[O-] + [H], 99.0
- dimethylamino: CN(C)COC(=N)CN(C)C, CN(C)COC(=[N])CN(C)C + [H], 99.3
- bromo: CN(C)COC(=N)CBr, CN(C)COC(=[N])CBr + [H], 99.3
- 2-furyl: CN(C)COC(=N)Cc1ccco1, CN(C)COC(=[N])Cc1ccco1 + [H], 99.7
- mercapto: CN(C)COC(=N)CS, CN(C)COC(=[N])CS + [H], 100.6
- fluoro: CN(C)COC(=N)CF, CN(C)COC(=[N])CF + [H], 101.9